# Reaction energies (calculated, isolated molecules, 298.15 K, ±0.8 kcal/mol)

| reaction | type | heat of reaction (kcal/mol) | ΔG (kcal/mol) |
| --- | --- | --- | --- |
| Clc1ccc(C[SiH2]Br)cc1 + ClCl = Clc1ccc(C[SiH2]Br)c(Cl)c1 + Cl | chlorination of the aromatic ring | -29.4 | -28.3 |
| Clc1ccc([SiH2]CC2CC2)cc1 + O[N+](=O)[O-] = O=[N+]([O-])c1cc([SiH2]CC2CC2)ccc1Cl + O | nitration of the aromatic ring with nitric acid | -23.9 | -22.2 |
| Clc1ccc([SiH2]Cc2cccs2)cc1 + O[N+](=O)[O-] = O=[N+]([O-])c1cc([SiH2]Cc2cccs2)ccc1Cl + O | nitration of the aromatic ring with nitric acid | -24.1 | -22.2 |